**Conformers, calculated (isolated molecules, atoms numbered as in the SMILES, hydrogens last, ±0.1 kcal/mol)**

**C[C@@H](c1ccnc(N(C)C)c1)[C@H]1CCC[C@H](B(O)O)CC1**

| conformer | shape | ΔE (kcal/mol) |
| --- | --- | --- |
| 1 | C1-C2-C3-C4 68°; N6-C7-N8-C9 18°; C1-C2-C12-C13 53°; C15-C16-B17-O18 46°; C16-B17-O18-H43 179° | 0.00 |
| 2 | C1-C2-C3-C4 64°; N6-C7-N8-C9 -167°; C1-C2-C12-C13 51°; C15-C16-B17-O18 34°; C16-B17-O18-H43 178° | 0.44 |
| 3 | C1-C2-C3-C4 23°; N6-C7-N8-C9 17°; C1-C2-C12-C13 -68°; C15-C16-B17-O18 176°; C16-B17-O18-H43 179° | 1.40 |
| 4 | C1-C2-C3-C4 45°; N6-C7-N8-C9 18°; C1-C2-C12-C13 163°; C15-C16-B17-O18 102°; C16-B17-O18-H43 3° | 1.77 |
| 5 | C1-C2-C3-C4 67°; N6-C7-N8-C9 -179°; C1-C2-C12-C13 52°; C15-C16-B17-O18 11°; C16-B17-O18-H43 179° | 4.22 |

**C[C@@H]1N[C@H]1c1ccc(N)cc1**

| conformer | shape | ΔE (kcal/mol) |
| --- | --- | --- |
| 1 | N3-C4-C5-C6 -166°; C7-C8-N9-H20 -28° | 0.00 |
| 2 | N3-C4-C5-C6 114°; C7-C8-N9-H20 -26° | 1.15 |

**FC(F)(F)Oc1cccc2ccc(Cc3cnon3)cc12**

| conformer | shape | ΔE (kcal/mol) |
| --- | --- | --- |
| 1 | F1-C2-O5-C6 55°; C2-O5-C6-C7 82°; C12-C13-C14-C15 -67°; C13-C14-C15-C16 -61° | 0.00 |
| 2 | F1-C2-O5-C6 -176°; C2-O5-C6-C7 -81°; C12-C13-C14-C15 -63°; C13-C14-C15-C16 -62° | 0.12 |
| 3 | F1-C2-O5-C6 61°; C2-O5-C6-C7 1°; C12-C13-C14-C15 62°; C13-C14-C15-C16 62° | 0.46 |
| 4 | F1-C2-O5-C6 175°; C2-O5-C6-C7 81°; C12-C13-C14-C15 -122°; C13-C14-C15-C16 61° | 1.08 |

**CC(C)[C@@H](O)Nc1nc(/C=C/[C@H]2C[C@H]3C[C@@H](NO)[C@@]3(C)CO2)n[nH]1**

| conformer | shape | ΔE (kcal/mol) |
| --- | --- | --- |
| 1 | C1-C2-C4-O5 61°; C2-C4-O5-H33 -177°; C2-C4-N6-C7 -52°; C4-N6-C7-N8 142°; N8-C9-C10-C11 0° | 0.00 |
| 2 | C1-C2-C4-O5 -60°; C2-C4-O5-H33 -173°; C2-C4-N6-C7 179°; C4-N6-C7-N8 -2°; N8-C9-C10-C11 -2°; hydrogen bond O5-H···N8 2.13 Å | 1.73 |
| 3 | C1-C2-C4-O5 64°; C2-C4-O5-H33 -177°; C2-C4-N6-C7 -52°; C4-N6-C7-N8 143°; N8-C9-C10-C11 2°; C11 on C12 axial; C15 on C14 axial; C16 on C19 axial; C20 on C19 axial | 2.17 |
| 4 | C1-C2-C4-O5 -57°; C2-C4-O5-H33 -177°; C2-C4-N6-C7 174°; C4-N6-C7-N8 17°; N8-C9-C10-C11 -179°; hydrogen bond O5-H···N8 2.08 Å | 2.65 |
| 5 | C1-C2-C4-O5 171°; C2-C4-O5-H33 68°; C2-C4-N6-C7 166°; C4-N6-C7-N8 -151°; N8-C9-C10-C11 177°; C11 on C12 axial; C15 on C14 axial; C16 on C19 axial; C20 on C19 axial; hydrogen bond N24-H···O5 2.28 Å | 3.82 |